# Isomers (computed, isolated molecules, 298.15 K)

## C12H23N3O (±1.1 kJ/mol)

isomer                                    enthalpy above the lowest of these (kJ/mol)
NC(=O)[C@@H]1C[C@@H](CCC[C@H]2CCNC2)CN1   7.3
NC(=O)[C@@H]1C[C@H](CCC[C@H]2CCNC2)CN1    2.6
NC(=O)[C@@H]1C[C@H](CCC[C@@H]2CCNC2)CN1   0.8
NC(=O)[C@@H]1C[C@@H](CCC[C@@H]2CCNC2)CN1  0.0

## C14H11NO3 (±3 kJ/mol)

isomer                                       enthalpy above the lowest of these (kJ/mol)
O=[N+]([O-])c1ccc(-c2ccc([C@@H]3CO3)cc2)cc1  379.4
O=[N+]([O-])c1ccc(-c2cccc([C@@H]3CO3)c2)cc1  378.6
O=[N+]([O-])c1cccc(/C=C\Oc2ccccc2)c1         357.1
O=CCc1cccc(-c2ccc([N+](=O)[O-])cc2)c1        290.1
CC(=O)c1cccc(-c2ccc([N+](=O)[O-])cc2)c1      254.7
CC(=O)c1cccc(C(=O)Oc2ccccn2)c1               0.0

## C20H24N2O (±1.4 kJ/mol)

isomer                                            enthalpy above the lowest of these (kJ/mol)
CC(=O)Nc1cccc2c1[C@@H]([C@H](C)c1ccc(CN)cc1)CC2   5.8
CC(=O)Nc1cccc2c1[C@@H]([C@@H](C)c1ccc(CN)cc1)CC2  0.0

## C11H12O4S (±1.1 kJ/mol)

isomer                                   enthalpy above the lowest of these (kJ/mol)
CS(=O)(=O)[C@@H]1C[C@H](c2ccccc2)OC1=O   4.4
CS(=O)(=O)[C@@H]1C[C@@H](c2ccccc2)OC1=O  0.0

## C6H12OSi (±1.5 kJ/mol)

isomer               enthalpy above the lowest of these (kJ/mol)
C=C(/C=C/[SiH3])COC  125.1
O=CC[SiH2]C1CCC1     44.2
C=C[SiH2]CCC(C)=O    0.0

## C15H25F2NO3S (±1.3 kJ/mol)

isomer                                                              enthalpy above the lowest of these (kJ/mol)
CO[C@@H]1C[C@@H]([C@@H](F)CO)CC[C@@H]1C(=O)N(C)[C@H]1C[C@@H](F)CS1  5.0
CO[C@@H]1C[C@@H]([C@@H](F)CO)CC[C@H]1C(=O)N(C)[C@@H]1C[C@@H](F)CS1  0.6
CO[C@@H]1C[C@@H]([C@H](F)CO)CC[C@H]1C(=O)N(C)[C@H]1C[C@@H](F)CS1    0.0

## C12H16N2OSi (±1.1 kJ/mol)

isomer                           enthalpy above the lowest of these (kJ/mol)
C#CC[Si@@](C)(C/C=C/OC)c1ccncn1  2.1
C#CC[Si@@](C)(C/C=C\OC)c1ccncn1  0.0

## C10H19FN2Si (±1 kJ/mol)

isomer                                       enthalpy above the lowest of these (kJ/mol)
C[C@@H]1[C@H](C#N)[C@H](F)CCN1[Si](C)(C)C    6.3
C[C@@H]1[C@H](C#N)[C@@H](F)CCN1[Si](C)(C)C   3.9
C[C@@H]1[C@@H](C#N)[C@H](F)CCN1[Si](C)(C)C   0.3
C[C@@H]1[C@@H](C#N)[C@@H](F)CCN1[Si](C)(C)C  0.0